A relaxed molecule: computed positions (Å); atoms in the order of the SMILES, hydrogens last

# CC#C/C=C\OCc1ccc(C#N)cc1

atom	x (Å)	y (Å)	z (Å)
C1	-0.676	-0.301	3.023
C2	0.098	-1.098	2.077
C3	0.726	-1.728	1.258
C4	1.541	-2.465	0.355
C5	1.416	-2.641	-0.972
O6	0.482	-2.216	-1.849
C7	-0.667	-1.540	-1.363
C8	-0.438	-0.074	-1.102
C9	-1.435	0.654	-0.453
C10	-1.276	2.007	-0.206
C11	-0.100	2.646	-0.608
C12	0.077	4.045	-0.347
N13	0.218	5.175	-0.133
C14	0.901	1.924	-1.257
C15	0.725	0.569	-1.507
H16	-0.529	0.762	2.835
H17	-1.740	-0.518	2.932
H18	-0.374	-0.513	4.046
H19	2.410	-2.947	0.783
H20	2.166	-3.217	-1.495
H21	-1.410	-1.656	-2.151
H22	-1.038	-2.027	-0.462
H23	-2.340	0.154	-0.128
H24	-2.047	2.571	0.298
H25	1.807	2.427	-1.563
H26	1.500	0.007	-2.007

Bonds of each atom but hydrogen, with their lengths:
C1: C2 1.459, H16 1.089, H17 1.090, H18 1.088
C2: C1 1.459, C3 1.209
C3: C2 1.209, C4 1.422
C4: C3 1.422, C5 1.344, H19 1.082
C5: C4 1.344, O6 1.350, H20 1.081
O6: C5 1.350, C7 1.419
C7: O6 1.419, C8 1.507, H21 1.089, H22 1.089
C8: C7 1.507, C9 1.395, C15 1.389
C9: C8 1.395, C10 1.385, H23 1.084
C10: C9 1.385, C11 1.397, H24 1.080
C11: C10 1.397, C12 1.434, C14 1.394
C12: C11 1.434, N13 1.159
N13: C12 1.159
C14: C11 1.394, C15 1.389, H25 1.081
C15: C8 1.389, C14 1.389, H26 1.080

Angles: C1–C2–C3 178°, C2–C3–C4 176°, C3–C4–C5 130°, C4–C5–O6 132°, C5–O6–C7 119°, O6–C7–C8 114°, C7–C8–C9 119°, C7–C8–C15 122°, C9–C8–C15 120°, C8–C9–C10 121°, C9–C10–C11 119°, C10–C11–C12 120°, C10–C11–C14 120°, C12–C11–C14 120°, C11–C12–N13 180°, C11–C14–C15 120°, C8–C15–C14 120°

C4=C5 Z: C3 and O6 on the same side